**Computed bonds broken and formed (gas phase, 298.15 K, bond dissociation enthalpies in kcal/mol, ±0.5 kcal/mol)**

CCC(Cl)C(=O)O + hydrogen peroxide, OO → CCC(O)Cl + O=C(O)O: ΔH -71.2 kcal/mol
  broken: C-C in CCC(Cl)C(=O)O 86.5, O-O in hydrogen peroxide, OO 50.1
  formed: C-O in CCC(O)Cl 96.6, C-O in O=C(O)O 111.2

NCCC(=O)NCN + hydrogen peroxide, OO → NCO + NCCC(=O)NO: ΔH -21.0 kcal/mol
  broken: C-N in NCCC(=O)NCN 93.4, O-O in hydrogen peroxide, OO 50.1
  formed: C-O in NCO 92.4, N-O in NCCC(=O)NO 72.1

N=C(N)CC(N)=O + hydrogen, [H][H] → N=C(N)CC=O + ammonia, N: ΔH 8.4 kcal/mol
  broken: C-N in N=C(N)CC(N)=O 100.9, H-H in hydrogen, [H][H] 104.1
  formed: C-H in N=C(N)CC=O 89.4, N-H in ammonia, N 107.2

NCNC(=O)CC1CC1 + methane, C → CCNC(=O)CC1CC1 + ammonia, N: ΔH -3.2 kcal/mol
  broken: C-N in NCNC(=O)CC1CC1 82.7, C-H in methane, C 104.7
  formed: C-C in CCNC(=O)CC1CC1 83.4, N-H in ammonia, N 107.2